Conformers, computed (isolated molecules, atoms numbered as in the SMILES, hydrogens last, machine-learned potential, ±0.004 eV)

CC(=O)NCC(=O)SCC(F)(F)F:

conformer,shape,relative energy (eV)
1,C1-C2-N4-C5 -180°; C2-N4-C5-C6 174°; N4-C5-C6-O7 7°; C5-C6-S8-C9 -176°; C6-S8-C9-C10 98°,0.000
2,C1-C2-N4-C5 -178°; C2-N4-C5-C6 -177°; N4-C5-C6-O7 -5°; C5-C6-S8-C9 176°; C6-S8-C9-C10 -96°,0.000
3,C1-C2-N4-C5 -170°; C2-N4-C5-C6 73°; N4-C5-C6-O7 17°; C5-C6-S8-C9 -174°; C6-S8-C9-C10 97°,0.003
4,C1-C2-N4-C5 179°; C2-N4-C5-C6 -180°; N4-C5-C6-O7 1°; C5-C6-S8-C9 -180°; C6-S8-C9-C10 -179°,0.069
5,C1-C2-N4-C5 -168°; C2-N4-C5-C6 70°; N4-C5-C6-O7 19°; C5-C6-S8-C9 -176°; C6-S8-C9-C10 -177°,0.081

OCCc1ccc(CCO)o1:

conformer,shape,relative energy (eV)
1,H12-O1-C2-C3 55°; O1-C2-C3-C4 -63°; C2-C3-C4-C5 101°; C6-C7-C8-C9 119°; C7-C8-C9-O10 71°,0.000
2,H12-O1-C2-C3 -51°; O1-C2-C3-C4 70°; C2-C3-C4-C5 119°; C6-C7-C8-C9 -100°; C7-C8-C9-O10 63°,0.002
3,H12-O1-C2-C3 -57°; O1-C2-C3-C4 70°; C2-C3-C4-C5 117°; C6-C7-C8-C9 116°; C7-C8-C9-O10 70°,0.017
4,H12-O1-C2-C3 54°; O1-C2-C3-C4 -62°; C2-C3-C4-C5 100°; C6-C7-C8-C9 107°; C7-C8-C9-O10 -179°,0.049
5,H12-O1-C2-C3 51°; O1-C2-C3-C4 -70°; C2-C3-C4-C5 -121°; C6-C7-C8-C9 109°; C7-C8-C9-O10 -180°,0.055